## Heats of reaction, calculated (isolated molecules, 298.15 K, from a machine-learned potential, ±0.04 eV)

reaction	type	reaction enthalpy (eV)	Gibbs energy of reaction (eV)
N#CCOc1cccc(C(F)(F)F)c1 + chlorine, ClCl = N#CCOc1ccc(Cl)c(C(F)(F)F)c1 + hydrogen chloride, Cl	chlorination of the aromatic ring	-1.101	-1.072